Isomers, computed (gas phase, 298.15 K)

**C10H15N7O2 (±0.3 kcal/mol)**

isomer: enthalpy above the lowest of these (kcal/mol)
- CO[C@@]1(/N=N/c2cncnn2)CCN[C@H]1C/C=N/O: 0.0
- CO[C@@]1(/N=N/c2cncnn2)CCN[C@H]1C/C=N\O: 1.4
- CO[C@@]1(/N=N/c2cncnn2)CCN[C@@H]1C/C=N/O: 1.8
- CO[C@@]1(/N=N/c2cncnn2)CCN[C@@H]1C/C=N\O: 2.5

**C10H16F3OP (±0.2 kcal/mol)**

- CP(C)[C@@]1(C(F)(F)F)C[C@@H]2COCC[C@@H]21: 0.0
- CP(C)[C@@]1(C(F)(F)F)C[C@H]2COCC[C@H]21: 0.4
- CP(C)[C@@]1(C(F)(F)F)C[C@@H]2COCC[C@H]21: 5.4
- CP(C)[C@@]1(C(F)(F)F)C[C@H]2COCC[C@@H]21: 7.5

**C6H8N4O5S (±0.7 kcal/mol)**

- COC(=O)c1cc(S(N)(=O)=O)nc(NO)n1: 0.0
- C=C(/C(=N\O)S(N)(=O)=O)c1onnc1CO: 59.8

**C4H8O4S2 (±0.5 kcal/mol)**

- CS(=O)(=O)CC(=O)OCS: 0.0
- CS(=O)(=O)CC(=S)OCO: 12.5

**C5H7NO2 (±0.18 kcal/mol)**

- C=CC/C(C=O)=N\O: 0.0
- C=CC/C(C=O)=N/O: 4.1

**C12H21N5O2S2 (±0.3 kcal/mol)**

- CO[C@@H]1Sc2sc(CN[C@@H]3C[C@H](N)NCO3)nc2[C@@H]1CN: 0.0
- CO[C@@H]1Sc2sc(CN[C@@H]3C[C@H](N)NCO3)nc2[C@H]1CN: 1.5
- CO[C@@H]1Sc2sc(CN[C@@H]3C[C@@H](N)NCO3)nc2[C@@H]1CN: 4.4